Electron affinities of radicals (computed, gas phase, 298.15 K, ±0.5 kcal/mol)

| radical | anion | electron affinity (kcal/mol) |
| --- | --- | --- |
| [NH]Cc1c[nH]c2cc(O)ccc12 | [NH-]Cc1c[nH]c2cc(O)ccc12 | 19.7 |
| [CH2]C(=O)OCC=CCCl | [CH2-]C(=O)OCC=CCCl | 46.7 |
| NCc1c[nH]c2cc([O])ccc12 | NCc1c[nH]c2cc([O-])ccc12 | 48.0 |
| C=CC([CH]C(=O)O)SC=CC1CCC1 | C=CC([CH-]C(=O)O)SC=CC1CCC1 | 50.7 |
| CS(=O)[CH]CS(C)(=O)=O | CS(=O)[CH-]CS(C)(=O)=O | 54.5 |
| [CH2]S(=O)CCS(C)(=O)=O | [CH2-]S(=O)CCS(C)(=O)=O | 54.6 |
| NCC1=C[N]c2cc(O)ccc21 | NCc1c[n-]c2cc(O)ccc12 | 55.7 |
| CSc1cncc([O])c1N | CSc1cncc([O-])c1N | 56.3 |
| CSc1cncc(O)c1[NH] | CSc1cncc(O)c1[NH-] | 59.1 |
| CS(=O)C[CH]S(C)(=O)=O | CS(=O)C[CH-]S(C)(=O)=O | 59.2 |
| [CH2]S(=O)(=O)CCS(C)=O | [CH2-]S(=O)(=O)CCS(C)=O | 59.6 |
| [CH2]S(=O)(=O)C1CC([N+](=O)[O-])CCC1=O | [CH2-]S(=O)(=O)C1CC([N+](=O)[O-])CCC1=O | 64.6 |
| CS(=O)(=O)C1CC([N+](=O)[O-])C[CH]C1=O | CS(=O)(=O)C1CC([N+](=O)[O-])C[CH-]C1=O | 65.2 |
| CCC1=C[N]N=N1 | CCc1c[n-]nn1 | 75.6 |
| CS(=O)(=O)[C]1CC([N+](=O)[O-])CCC1=O | CS(=O)(=O)[C-]1CC([N+](=O)[O-])CCC1=O | 76.3 |
| C=CC(CC([O])=O)SC=CC1CCC1 | C=CC(CC(=O)[O-])SC=CC1CCC1 | 85.1 |